Tautomers, calculated (isolated molecules, 298.15 K, ±1.4 to 3 kJ/mol):

tautomer A	tautomer B	ΔH (A to B) (kJ/mol)	ΔG (A to B) (kJ/mol)
CN(CC=O)N=O	CN(C=CO)N=O	9.3	12.5
CN(C)c1ccc2ccc(C(N)=O)nc2c1	CN(C)c1ccc2ccc(C(=N)O)nc2c1	45.7	48.2
O=C(O)C(B(O)O)C(=O)O	O=C(O)C(B(O)O)=C(O)O	-3.8	0.2
O=C(O)c1ccccc1S	O=C(O)C1C=CC=CC1=S	123.6	122.9
O=C(O)c1ccccc1S	O=C(O)C1=CC=CCC1=S	113.3	111.4